# Calculated geometry (gas phase, Å, at the energy minimum)

## NN[C@@H]1CC[C@@H](S)N[C@@H](Cl)S1, C5H12ClN3S2

23
NN[C@@H]1CC[C@@H](S)N[C@@H](Cl)S1
C -0.2949 1.4206 -1.3161
H 1.5665 -2.5534 0.8841
S -0.8009 3.0060 -2.0429
H 0.0340 -2.3719 2.4645
H -0.2943 0.6640 -2.1028
H 1.1623 2.3741 -0.2517
H -1.0102 -0.3980 2.2910
N 1.0755 1.5568 -0.8458
S 1.1258 0.1907 1.5563
H 0.4144 -3.6281 0.4095
H -0.8941 -1.0388 -0.6555
C 1.6087 0.4077 -0.1944
H 0.2742 3.1356 -2.8284
N -0.3062 -2.1630 1.5329
C -0.4631 -0.7283 1.4061
C -1.2822 -0.4225 0.1567
H -1.2932 1.7170 0.5746
N 0.6111 -2.6482 0.5515
H -2.3342 1.2070 -0.7446
H -2.2842 -0.7983 0.3651
Cl 3.3961 0.5234 -0.1852
C -1.3604 1.0405 -0.2807
H 1.3493 -0.4929 -0.7442

Rotational constants (GHz): 0.875, 0.556, 0.387

## NN[C@@H]1CC[C@H](S)N[C@@H](Cl)S1, C5H12ClN3S2

23
NN[C@@H]1CC[C@H](S)N[C@@H](Cl)S1
H -2.0483 -1.2038 -0.5574
H -0.7934 2.4046 -2.8660
H 0.9658 1.8659 2.1841
H -0.2286 -2.7346 0.3410
H -2.6374 0.8998 -1.4724
H 0.2529 0.6731 -1.2226
H 1.5417 -2.8419 2.3402
H 1.6567 -0.8771 -0.2417
H -1.1304 2.8853 -1.3377
C -0.2405 -1.6579 0.4998
Cl 2.0298 1.9773 0.0893
N -1.4953 2.3747 -2.1392
N -1.6855 1.0094 -1.7955
N 1.2697 -0.0941 1.6981
H -0.7748 -1.4675 1.4302
S 2.2920 -2.5070 1.2821
C 1.2020 -1.1763 0.7107
H 2.1964 -0.0648 2.1041
S -0.8304 1.3735 0.7655
C 0.8665 1.2075 1.3274
H -0.6806 -1.4963 -1.6144
C -0.7503 0.4705 -0.8474
C -0.9781 -1.0203 -0.6781

Rotational constants (GHz): 1.039, 0.514, 0.410

## NN[C@@H]1CC[C@H](S)N[C@H](Cl)S1, C5H12ClN3S2

23
NN[C@@H]1CC[C@H](S)N[C@H](Cl)S1
C 1.4575 -0.3375 -0.2691
H 1.0809 0.8020 -2.0797
H 0.1373 0.7911 2.7029
C 0.5019 0.3037 -1.2996
H 2.3923 -0.0256 1.6402
H -1.6237 -0.6865 1.6883
C -1.5082 0.9801 0.5688
H -0.5790 -0.1889 -3.8076
H 0.6910 -2.3240 1.9397
H 1.6059 1.3992 0.9893
C 0.2764 0.0005 1.9551
S 0.4989 -1.4891 2.9693
S -0.4567 1.7599 -0.6626
C 1.5127 0.3204 1.1001
N -0.9214 -0.2058 1.1397
N -0.2831 -0.7235 -1.9314
H 2.4578 -0.3408 -0.7015
Cl -3.1011 0.4738 -0.1101
H -1.7574 1.7598 1.2924
H 1.1644 -1.3831 -0.1664
H -0.8502 -1.1881 -1.2339
N -1.1425 -0.3006 -2.9757
H -1.5536 0.6031 -2.7482

Rotational constants (GHz): 0.978, 0.557, 0.454

## NN[C@@H]1CC[C@H]([N+](=O)[O-])SC1, C5H11N3O2S

22
NN[C@@H]1CC[C@H]([N+](=O)[O-])SC1
H -0.9792 2.3467 2.3484
C 1.5828 -0.7085 -1.2204
H -1.3162 1.0200 3.2475
C 0.5348 -0.1306 1.2793
C -0.8062 0.1085 -0.8224
S 2.1180 -0.2410 0.4155
N -1.7157 0.7695 1.3185
H -1.6005 0.6876 -1.2983
H -1.1909 -0.9025 -0.6728
N -1.6442 1.5885 2.4803
O 1.4303 -2.6837 -2.4373
N 1.2265 -2.1822 -1.3422
H 2.4421 -0.5959 -1.8756
C -0.4878 0.7154 0.5364
H -2.4591 1.1480 0.7471
H 0.7870 0.3182 2.2398
O 0.7195 -2.7460 -0.3888
H -0.0637 1.7227 0.3874
H 0.1367 -1.1287 1.4490
C 0.3995 0.0942 -1.7537
H 0.1256 -0.3114 -2.7283
H 0.7606 1.1113 -1.9095

Rotational constants (GHz): 1.833, 0.604, 0.557

## NN[C@@H]1CC[C@@]1(N)[N+](=O)[O-], C4H10N4O2

20
NN[C@@H]1CC[C@@]1(N)[N+](=O)[O-]
N 0.5759 1.5137 0.3074
C -0.5100 -0.2730 -1.7623
N 1.8598 -1.1382 1.0155
H 2.8303 -1.4353 1.0078
C -0.4381 0.5352 0.2313
C -1.3919 0.7143 -0.9614
H 1.3632 -1.9440 1.3863
H -1.4818 1.7314 -1.3325
O -0.9502 1.0954 2.4742
N 1.4685 -1.0772 -0.3985
O -1.9577 -0.6154 1.6061
N -1.1726 0.3217 1.5584
H 1.9370 -0.2446 -0.7451
H 0.1957 2.4211 0.5372
H 1.2463 1.2538 1.0212
H -0.5085 -1.6230 -0.0439
H -1.0125 -0.9998 -2.3921
H 0.2525 0.2493 -2.3363
H -2.3704 0.2965 -0.7421
C 0.0643 -0.7818 -0.4313

Rotational constants (GHz): 1.729, 1.270, 1.031

## NN[C@@H]1CC[C@@H]1O, C4H10N2O

17
NN[C@@H]1CC[C@@H]1O
O -0.1518 0.4509 1.9668
H -1.4048 -0.6790 -0.7563
H -1.0043 -2.5879 0.2209
H -0.2739 -2.0789 1.5753
C 0.2020 0.7894 -1.3746
H 0.6848 -0.0201 1.8822
H 1.0368 0.4363 -1.9774
N -0.0933 -2.3848 0.6282
H 0.3860 2.7318 -0.2132
H -0.5350 1.2530 -2.0260
H 0.9563 -1.6643 -0.8784
H 1.5474 1.4603 0.2194
C 0.5401 1.6585 -0.1427
C -0.4453 -0.2520 -0.4414
C -0.4891 0.8405 0.6634
N 0.5029 -1.2842 -0.0596
H -1.4590 1.3305 0.7135

Rotational constants (GHz): 3.919, 2.423, 1.720